## Reaction enthalpies from bond strengths, computed (isolated molecules, 298.15 K, bond dissociation enthalpies in kJ/mol, machine-learned potential, ±2 kJ/mol)

O=C(O)CCc1ccc(F)cc1 + CCl (chloromethane) → C (methane) + O=C(O)CCc1ccc(F)c(Cl)c1; broken H-C in O=C(O)CCc1ccc(F)cc1 481.4, C-Cl in CCl (chloromethane) 349.7; formed H-C in C (methane) 438.0, C-Cl in O=C(O)CCc1ccc(F)c(Cl)c1 404.7; ΔH 831.1 - 842.7 = -11.6 kJ/mol